# Bonds broken and formed (computed, isolated molecules, 298.15 K, bond dissociation enthalpies in kJ/mol, ±2 kJ/mol)

Oc1cc2cccc(Cc3ccccc3)c2[nH]1 + O (water) → Oc1cc2cccc(O)c2[nH]1 + Cc1ccccc1 (toluene); broken C-C in Oc1cc2cccc(Cc3ccccc3)c2[nH]1 392, O-H in O (water) 496; formed C-O in Oc1cc2cccc(O)c2[nH]1 468, C-H in Cc1ccccc1 (toluene) 375; ΔH 888 - 843 = 45 kJ/mol

O=C(O)CN=CCCO + C (methane) → CO (methanol) + CCC=NCC(=O)O; broken O-C in O=C(O)CN=CCCO 403, C-H in C (methane) 438; formed O-C in CO (methanol) 384, C-H in CCC=NCC(=O)O 425; ΔH 841 - 809 = 32 kJ/mol